**Deprotonation enthalpies of CS(=O)(=O)c1cccc2cc(C3CC3)[nH]c12 (computed, isolated molecules, 298.15 K, from a machine-learned potential, ±3 kJ/mol)**

ion formed                              atom  deprotonation enthalpy (kJ/mol)
CS(=O)(=O)c1cccc2cc(C3CC3)[n-]c12       N     1413
[CH2-]S(=O)(=O)c1cccc2cc(C3CC3)[nH]c12  C     1510